Dissociation curves, computed (gas phase, molecules kept rigid in the shapes that they have in contact, zero with the same shapes far apart, ±0.4 kJ/mol)

ClC1C=CC=C1 and c1cnc[nH]1, Cl···N

distance (Å): interaction energy (kJ/mol)
3.04: -11.4
3.24: -19.6
3.44: -21.4
3.64: -20.3
3.84: -18.1
4.14: -14.3
4.44: -11.1
4.94: -7.1
5.44: -4.6
6.44: -2.1
7.44: -1.2
9.44: -0.5

FC1=NCCO1 and O=c1cc[nH]c(=O)[nH]1 (uracil), N···H

1.51: -21.7
1.71: -44.7
1.91: -49.9
2.11: -47.1
2.31: -41.4
2.61: -32.3
2.91: -24.5
3.41: -15.6
3.91: -10.2
4.91: -4.9
5.91: -2.7
7.91: -1.2

C/N=C(/C)CO and Clc1ccccc1 (chlorobenzene), C···C

2.94: -11.4
3.14: -23.1
3.34: -25.8
3.54: -24.3
3.74: -21.4
4.04: -16.5
4.34: -12.4
4.84: -7.5
5.34: -4.6
6.34: -1.9
7.34: -1.0
9.34: -0.3